# Computed bond lengths and angles of NCOCc1ccco1 (isolated molecules, atoms numbered as in the SMILES, hydrogens last)

bond    length (Å)
N1-C2   1.432
C2-O3   1.427
O3-C4   1.414
C4-C5   1.486
C5:C6   1.359
C6:C7   1.432
C7:C8   1.355
C8:O9   1.359
O9:C5   1.362
N1-H10  1.010
N1-H11  1.010
C2-H12  1.087
C2-H13  1.093
C4-H14  1.095
C4-H15  1.088
C6-H16  1.076
C7-H17  1.075
C8-H18  1.074

angle     value (degrees)
N1-C2-O3  116.3
C2-O3-C4  114.2
O3-C4-C5  114.3
C4-C5-C6  132.8
C4-C5-O9  117.1
C6-C5-O9  110.0
C5-C6-C7  106.5
C6-C7-C8  105.8
C7-C8-O9  110.8
C8-O9-C5  106.9